Conformers of N#CC[C@H]1C[C@@H]1C(=O)O, computed (gas phase, atoms numbered as in the SMILES, hydrogens last, ±0.4 kJ/mol)

| conformer | shape | energy above the lowest (kJ/mol) |
| --- | --- | --- |
| 1 | C2-C3-C4-C5 -33°; C5-C6-C7-O8 -34°; C6-C7-O9-H16 -180° | 0.0 |
| 2 | C2-C3-C4-C5 -152°; C5-C6-C7-O8 -33°; C6-C7-O9-H16 179° | 2.9 |
| 3 | C2-C3-C4-C5 84°; C5-C6-C7-O8 -34°; C6-C7-O9-H16 -180° | 3.4 |
| 4 | C2-C3-C4-C5 -33°; C5-C6-C7-O8 -133°; C6-C7-O9-H16 178° | 22.5 |
| 5 | C2-C3-C4-C5 -35°; C5-C6-C7-O8 63°; C6-C7-O9-H16 -178° | 23.5 |